# Computed conformers (gas phase, atoms numbered as in the SMILES, hydrogens last, ±0.4 kJ/mol)

## C[C@H](CCO)c1nnc(C[C@@](CO)(OC(F)(F)F)S(N)(=O)=O)o1

conformer	shape	relative energy (kJ/mol)
1	C1-C2-C3-C4 180°; C2-C3-C4-O5 69°; C3-C4-O5-H32 58°; C1-C2-C6-N7 -117°; N8-C9-C10-C11 -58°; hydrogen bond O5-H···O22 2.06 Å; hydrogen bond N20-H···O5 1.95 Å	0.00
2	C1-C2-C3-C4 173°; C2-C3-C4-O5 71°; C3-C4-O5-H32 -85°; C1-C2-C6-N7 -130°; N8-C9-C10-C11 -23°; hydrogen bond O13-H···O21 1.99 Å; hydrogen bond N20-H···N8 1.95 Å	1.49
3	C1-C2-C3-C4 176°; C2-C3-C4-O5 -62°; C3-C4-O5-H32 167°; C1-C2-C6-N7 -112°; N8-C9-C10-C11 -98°; hydrogen bond O13-H···O21 2.05 Å; hydrogen bond N20-H···N8 2.15 Å	9.13
4	C1-C2-C3-C4 64°; C2-C3-C4-O5 56°; C3-C4-O5-H32 70°; C1-C2-C6-N7 11°; N8-C9-C10-C11 -38°; hydrogen bond N20-H···N8 1.96 Å	10.24
5	C1-C2-C3-C4 -62°; C2-C3-C4-O5 173°; C3-C4-O5-H32 170°; C1-C2-C6-N7 -127°; N8-C9-C10-C11 -70°; hydrogen bond O13-H···N8 2.04 Å	21.41

## C[C@H](CCOC(=O)c1nn[nH]n1)C(F)F

conformer	shape	relative energy (kJ/mol)
1	C1-C2-C3-C4 60°; C2-C3-C4-O5 53°; C3-C4-O5-C6 82°; C4-O5-C6-O7 0°; O5-C6-C8-N9 2°	0.00
2	C1-C2-C3-C4 62°; C2-C3-C4-O5 58°; C3-C4-O5-C6 -178°; C4-O5-C6-O7 -1°; O5-C6-C8-N9 178°	0.35
3	C1-C2-C3-C4 175°; C2-C3-C4-O5 67°; C3-C4-O5-C6 79°; C4-O5-C6-O7 7°; O5-C6-C8-N9 -172°	0.59
4	C1-C2-C3-C4 58°; C2-C3-C4-O5 57°; C3-C4-O5-C6 -180°; C4-O5-C6-O7 0°; O5-C6-C8-N9 -2°	0.59
5	C1-C2-C3-C4 59°; C2-C3-C4-O5 55°; C3-C4-O5-C6 84°; C4-O5-C6-O7 2°; O5-C6-C8-N9 -176°	2.16